**Calculated conformers of CC(C)/C(=C/B(O)O)C1CC1 (isolated molecules, atoms numbered as in the SMILES, hydrogens last, machine-learned potential, ±0.1 kcal/mol)**

| conformer | shape | relative energy (kcal/mol) |
| --- | --- | --- |
| 1 | C1-C2-C4-C5 -54°; C4-C5-B6-O7 179°; C5-B6-O7-H20 0°; C5-B6-O8-H21 -180°; C2-C4-C9-C10 30° | 0.00 |
| 2 | C1-C2-C4-C5 -63°; C4-C5-B6-O7 -165°; C5-B6-O7-H20 3°; C5-B6-O8-H21 -5°; C2-C4-C9-C10 -65° | 3.40 |
| 3 | C1-C2-C4-C5 -126°; C4-C5-B6-O7 151°; C5-B6-O7-H20 176°; C5-B6-O8-H21 -178°; C2-C4-C9-C10 145° | 6.03 |
| 4 | C1-C2-C4-C5 -67°; C4-C5-B6-O7 21°; C5-B6-O7-H20 178°; C5-B6-O8-H21 -177°; C2-C4-C9-C10 -62° | 6.25 |